Bond dissociation enthalpies of CN(C)CC(=O)SCO, calculated (gas phase, 298.15 K, from a machine-learned potential, ±2 kJ/mol)

bond	radicals formed	bond dissociation enthalpy (kJ/mol)
C-N	[CH3] + C[N]CC(=O)SCO	332.4
C-N	C[N]C + [CH2]C(=O)SCO	311.0
C-C	[CH2]N(C)C + O=[C]SCO	320.4
C-S	CN(C)C[C]=O + OC[S]	318.2
C-S	CN(C)CC(=O)[S] + [CH2]O	302.8
C-O	[CH2]SC(=O)CN(C)C + [OH]	384.7
C-H	[CH2]N(C)CC(=O)SCO + [H]	389.3
C-H	CN(C)[CH]C(=O)SCO + [H]	329.3
C-H	CN(C)CC(=O)S[CH]O + [H]	388.0
O-H	CN(C)CC(=O)SC[O] + [H]	452.0